Enthalpies of isomers of C9H12N8O3, computed (isolated molecules, 298.15 K, machine-learned potential, ±1.3 kJ/mol)

{"isomer": "CNc1nccn1C(=O)Oc1nc(NN)cn1/C=N/O", "delta_h_relative_to_the_lowest_isomer_listed_kj_per_mol": 0.0}
{"isomer": "CNc1nccn1C(=O)Oc1nc(NN)cn1/C=N\\O", "delta_h_relative_to_the_lowest_isomer_listed_kj_per_mol": 3.4}